Bond dissociation enthalpy by substituent (calculated, isolated molecules, 298.15 K, from a machine-learned potential, ±0.02 eV):

substituent: molecule; product; bond dissociation enthalpy (eV)
- fluoro: O=C(O)N(F)CCO; O=[C]O + OCC[N]F; 3.372
- carbamoyl: NC(=O)N(CCO)C(=O)O; NC(=O)[N]CCO + O=[C]O; 4.411
- ethyl: CCN(CCO)C(=O)O; CC[N]CCO + O=[C]O; 4.158
- carboxymethyl: O=C(O)CN(CCO)C(=O)O; O=C(O)C[N]CCO + O=[C]O; 4.320
- H: O=C(O)NCCO; O=[C]O + [NH]CCO; 4.392

- phenyl: CC(CCCl)c1ccccc1; CC(C[CH]Cl)c1ccccc1 + [H]; 4.248
- acetamido: CC(=O)NC(C)CCCl; CC(=O)NC(C)C[CH]Cl + [H]; 4.229
- dimethylamino: CC(CCCl)N(C)C; CC(C[CH]Cl)N(C)C + [H]; 4.262
- formyl: CC(C=O)CCCl; CC(C=O)C[CH]Cl + [H]; 4.237
- hydroxymethyl: CC(CO)CCCl; CC(CO)C[CH]Cl + [H]; 4.199